**Bond strengths of CSCC#CCCN, calculated (gas phase, 298.15 K, ±0.5 kcal/mol)**

bond  radicals formed                       bond dissociation enthalpy (kcal/mol)
C-S   methyl radical ([CH3]) + NCCC#CC[S]   75.4
C-S   C[S] + [CH2]C#CCCN                    61.3
C-C   [CH2]SC + [C]#CCCN                    116.2
C-C   [C]#CCSC + [CH2]CN                    126.3
C-C   [CH2]C#CCSC + [CH2]N                  72.2
C-N   [CH2]CC#CCSC + amino radical ([NH2])  87.8
C-H   [CH2]SCC#CCCN + hydrogen atom ([H])   94.4
C-H   CS[CH]C#CCCN + hydrogen atom ([H])    82.7
C-H   CSCC#C[CH]CN + hydrogen atom ([H])    89.8
C-H   CSCC#CC[CH]N + hydrogen atom ([H])    92.4
N-H   CSCC#CCC[NH] + hydrogen atom ([H])    100.8